# Reaction energies, computed (isolated molecules, 298.15 K, from a machine-learned potential, ±0.02 eV)

reaction: ΔH (eV) | Gibbs energy of reaction (eV)
- CCC(Br)C(F)F → CCC=C(F)F + Br (hydrogen bromide): 0.901 | 0.417
- CCC(Br)C1CC1 → CCC=C1CC1 + Br (hydrogen bromide): 1.238 | 0.748
- CCC(Br)CC#N → CC=CCC#N + Br (hydrogen bromide): 0.707 | 0.236
- CCC(Br)CC1CC1 + ClCl (chlorine) → CC(Cl)C(Br)CC1CC1 + Cl (hydrogen chloride): -1.324 | -1.285
- CCC(Br)CC1CO1 + ClCl (chlorine) → ClCCC(Br)CC1CO1 + Cl (hydrogen chloride): -1.208 | -1.191
- CCC(Br)P(C)C + C (methane) → CC (ethane) + CC(Br)P(C)C: 0.126 | 0.091
- CCCC(Br)CCO → CCCC(Br)CC=O + [H][H] (hydrogen): 0.768 | 0.401
- CCCC(Br)N(C)C + Cl (hydrogen chloride) → CCCC(Cl)N(C)C + Br (hydrogen bromide): 0.137 | 0.142
- CCCC(C)Br + Cl (hydrogen chloride) → CCCC(C)Cl + Br (hydrogen bromide): 0.079 | 0.077
- CCCC([SiH3])Br → CCC=C[SiH3] + Br (hydrogen bromide): 0.648 | 0.192
- CN(C)C(Br)CO → C=C(Br)N(C)C + O (water): 0.613 | 0.138
- COC(=O)C(C)Br + N (ammonia) → COC(=O)C(C)N + Br (hydrogen bromide): 0.074 | 0.091